**Computed electron affinities of radicals (isolated molecules, 298.15 K, ±0.5 kcal/mol)**

| radical | anion | electron affinity (kcal/mol) |
| --- | --- | --- |
| [CH2]S(=O)(=O)CC=CC(=O)CBr | [CH2-]S(=O)(=O)CC=CC(=O)CBr | 62.5 |
| CS(=O)(=O)CC=CC(=O)[CH]Br | CS(=O)(=O)CC=CC(=O)[CH-]Br | 67.5 |
| CS(=O)(=O)[CH]C=CC(=O)CBr | CS(=O)(=O)[CH-]C=CC(=O)CBr | 71.6 |